# Computed bonds broken and formed (gas phase, 298.15 K, bond dissociation enthalpies in kcal/mol, from a machine-learned potential, ±0.6 kcal/mol)

COc1cccc(NC(=O)CC(=O)O)c1 + N (ammonia) → COc1cccc(NC(=O)CN)c1 + O=CO (formic acid)
Broken: C-C in COc1cccc(NC(=O)CC(=O)O)c1 89.2, N-H in N (ammonia) 107.2
Formed: C-N in COc1cccc(NC(=O)CN)c1 84.5, C-H in O=CO (formic acid) 98.4
ΔH = 196.4 - 182.9 = 13.5 kcal/mol